Conformers of C#C[C@@H]1CNC[C@@H]2C[C@](N)([N+](=O)[O-])[C@H]2[C@]1(Br)C#C (computed, isolated molecules, atoms numbered as in the SMILES, hydrogens last, from a machine-learned potential, ±0.1 kcal/mol)

conformer,shape,energy above the lowest (kcal/mol)
1,C8-C9-N10-H29 -73°; C8-C9-N11-O12 124°,0.00
2,C8-C9-N10-H29 -73°; C8-C9-N11-O12 125°,1.14
3,C8-C9-N10-H29 -72°; C8-C9-N11-O12 125°,4.07